## Calculated tautomers (isolated molecules, 298.15 K, from a machine-learned potential, ±1.9 kJ/mol)

tautomer A,tautomer B,ΔH (A to B) (kJ/mol),ΔG (A to B) (kJ/mol),B at equilibrium (%)
C=C(C)C1NC(O)C1=N,C=C(C)C1NC(=O)C1N,-100,-101,>99
C=C(C)C1=C(N)C(O)N1,C=C(C)C1NC(=O)C1N,-103,-102,>99
C=C(C)C1NC(O)=C1N,C=C(C)C1NC(=O)C1N,-125,-123,>99
C=C(C)C1N=C(O)C1N,C=C(C)C1NC(=O)C1N,-66,-67,>99
C=CC1C(O)=NC1C#N,C=CC1C(=O)NC1C#N,-59,-60,>99
C=CC1=C(O)NC1C#N,C=CC1C(=O)NC1C#N,-100,-101,>99
C=CC1=C(O)NC1c1ccccc1,C=CC1C(=O)NC1c1ccccc1,-105,-105,>99
C=CC1C(O)=NC1c1ccccc1,C=CC1C(=O)NC1c1ccccc1,-65,-66,>99
C=CC1C=C(O)N1,C=CC1CC(=O)N1,-133,-135,>99
C=CC1CC(O)=N1,C=CC1CC(=O)N1,-65,-68,>99
C=CC1NC(O)=C1C1CO1,C=CC1NC(=O)C1C1CO1,-123,-122,>99
C=CC1N=C(O)C1C1CO1,C=CC1NC(=O)C1C1CO1,-71,-71,>99
C=CCC1C(O)=NC1SC,C=CCC1C(=O)NC1SC,-67,-66,>99
C=CCC1=C(O)NC1SC,C=CCC1C(=O)NC1SC,-125,-125,>99
C=CCC1CC(O)=N1,C=CCC1CC(=O)N1,-65,-66,>99
C=CCC1C=C(O)N1,C=CCC1CC(=O)N1,-133,-134,>99
C=CCC1NC(O)=C1C1CO1,C=CCC1NC(=O)C1C1CO1,-122,-121,>99
C=CCC1N=C(O)C1C1CO1,C=CCC1NC(=O)C1C1CO1,-70,-73,>99
C=CCC1=C(N)C(O)N1,C=CCC1NC(=O)C1N,-122,-121,>99
C=CCC1NC(O)=C1N,C=CCC1NC(=O)C1N,-129,-130,>99
C=CCC1NC(O)C1=N,C=CCC1NC(=O)C1N,-95,-97,>99
C=CCC1N=C(O)C1N,C=CCC1NC(=O)C1N,-67,-69,>99
CC#CC1=C(O)NC1C#N,CC#CC1C(=O)NC1C#N,-96,-97,>99
CC#CC1C(O)=NC1C#N,CC#CC1C(=O)NC1C#N,-60,-61,>99
C=C(O)C1N=C(O)C1C#CC,CC#CC1C(=O)NC1C(C)=O,-113,-116,>99
C=C(O)C1NC(=O)C1C#CC,CC#CC1C(=O)NC1C(C)=O,-45,-48,>99
CC#CC1C(=O)NC1=C(C)O,CC#CC1C(=O)NC1C(C)=O,-50,-47,>99
CC#CC1=C(O)NC1C(C)=O,CC#CC1C(=O)NC1C(C)=O,-93,-93,>99
CC#CC1=C(O)NC1Cc1ccccc1,CC#CC1C(=O)NC1Cc1ccccc1,-101,-103,>99
CC#CC1C(O)=NC1Cc1ccccc1,CC#CC1C(=O)NC1Cc1ccccc1,-66,-68,>99